Deprotonation enthalpies, calculated (gas phase, 298.15 K, ±0.02 eV)

C1CC2SCC2N1:

| ion formed | atom | deprotonation enthalpy (eV) |
| --- | --- | --- |
| C1CC2SCC2[N-]1 | N | 16.469 |

C1CC2SCCC2N1:

| ion formed | atom | deprotonation enthalpy (eV) |
| --- | --- | --- |
| C1CC2SCCC2[N-]1 | N | 16.535 |